## Tautomeric equilibria, calculated (isolated molecules, 298.15 K, machine-learned potential, ±0.6 kcal/mol)

tautomer A: tautomer B | ΔH (A to B) (kcal/mol) | ΔG (A to B) (kcal/mol)
- C=CC=C(O)OCc1ccccc1: C=CCC(=O)OCc1ccccc1 | -20.1 | -20.1
- N=C(O)C1C=C(c2ccco2)C1: NC(=O)C1C=C(c2ccco2)C1 | -11.3 | -11.7
- NC(O)=C1C=C(c2ccco2)C1: NC(=O)C1C=C(c2ccco2)C1 | -22.4 | -22.2
- O=CCc1ccc(C(F)(F)F)cc1: OC=Cc1ccc(C(F)(F)F)cc1 | 5.1 | 5.8
- CC(O)=Nc1cccc(CCF)c1: CC(=O)Nc1cccc(CCF)c1 | -9.8 | -10.6
- C=C(O)Nc1cccc(CCF)c1: CC(=O)Nc1cccc(CCF)c1 | -24.7 | -25.5